Bond strengths, calculated (gas phase, 298.15 K, some bonds left out, from a machine-learned potential, ±0.02 eV)

C=CC(OCC=CN(C)C)c1ccc(C)cc1:

bond  radicals formed                                        bond dissociation enthalpy (eV)
C-C   vinyl radical ([CH]=C) + Cc1ccc([CH]OCC=CN(C)C)cc1     3.712
C-O   C=C[CH]c1ccc(C)cc1 + CN(C)C=CC[O]                      2.854
C-O   C=CC([O])c1ccc(C)cc1 + [CH2]C=CN(C)C                   3.135
C-C   [CH2]OC(C=C)c1ccc(C)cc1 + [CH]=CN(C)C                  4.352
C-N   [CH]=CCOC(C=C)c1ccc(C)cc1 + C[N]C                      4.209
C-N   C=CC(OCC=C[N]C)c1ccc(C)cc1 + methyl radical ([CH3])    2.999
C-C   C=C[CH]OCC=CN(C)C + Cc1cc[c]cc1                        3.703
C-C   C=CC(OCC=CN(C)C)c1cc[c]cc1 + methyl radical ([CH3])    4.475
C-H   [CH]=CC(OCC=CN(C)C)c1ccc(C)cc1 + hydrogen atom ([H])   4.864
C-H   C=[C]C(OCC=CN(C)C)c1ccc(C)cc1 + hydrogen atom ([H])    4.763
C-H   C=C[C](OCC=CN(C)C)c1ccc(C)cc1 + hydrogen atom ([H])    3.313
C-H   C=CC(O[CH]C=CN(C)C)c1ccc(C)cc1 + hydrogen atom ([H])   3.576
C-H   C=CC(OC[C]=CN(C)C)c1ccc(C)cc1 + hydrogen atom ([H])    4.803
C-H   C=CC(OCC=[C]N(C)C)c1ccc(C)cc1 + hydrogen atom ([H])    4.624
C-H   [CH2]N(C)C=CCOC(C=C)c1ccc(C)cc1 + hydrogen atom ([H])  4.017
C-H   C=CC(OCC=CN(C)C)c1[c]cc(C)cc1 + hydrogen atom ([H])    4.878
C-H   C=CC(OCC=CN(C)C)c1c[c]c(C)cc1 + hydrogen atom ([H])    4.870
C-H   [CH2]c1ccc(C(C=C)OCC=CN(C)C)cc1 + hydrogen atom ([H])  3.869

O=C(C=CO)Cc1ccccc1:

bond  radicals formed                                 bond dissociation enthalpy (eV)
C-C   O=[C]Cc1ccccc1 + [CH]=CO                        4.681
C-O   [CH]=CC(=O)Cc1ccccc1 + hydroxyl radical ([OH])  5.196
C-C   O=[C]C=CO + benzyl radical ([CH2]c1ccccc1)      3.286
C-C   [CH2]C(=O)C=CO + phenyl radical ([c]1ccccc1)    4.182
C-H   O=C([C]=CO)Cc1ccccc1 + hydrogen atom ([H])      5.052
O-H   [O]C=CC(=O)Cc1ccccc1 + hydrogen atom ([H])      4.087
C-H   O=C([CH]c1ccccc1)C=CO + hydrogen atom ([H])     3.596
C-H   O=C(C=CO)Cc1[c]cccc1 + hydrogen atom ([H])      4.885
C-H   O=C(C=CO)Cc1c[c]ccc1 + hydrogen atom ([H])      4.886
C-H   O=C(C=CO)Cc1cc[c]cc1 + hydrogen atom ([H])      4.900

C=CCOC(=O)c1cccc(CN)c1:

bond  radicals formed                                    bond dissociation enthalpy (eV)
C-C   vinyl radical ([CH]=C) + [CH2]OC(=O)c1cccc(CN)c1   4.297
C-O   allyl radical ([CH2]C=C) + NCc1cccc(C([O])=O)c1    3.192
C-O   C=CC[O] + NCc1cccc([C]=O)c1                        4.346
C-C   C=CCO[C]=O + NCc1c[c]ccc1                          4.670
C-C   C=CCOC(=O)c1c[c]ccc1 + [CH2]N                      4.148
C-N   [CH2]c1cccc(C(=O)OCC=C)c1 + amino radical ([NH2])  3.189
C-H   [CH]=CCOC(=O)c1cccc(CN)c1 + hydrogen atom ([H])    4.822
C-H   C=[C]COC(=O)c1cccc(CN)c1 + hydrogen atom ([H])     4.755
C-H   C=C[CH]OC(=O)c1cccc(CN)c1 + hydrogen atom ([H])    3.597
C-H   C=CCOC(=O)c1[c]ccc(CN)c1 + hydrogen atom ([H])     4.935
C-H   C=CCOC(=O)c1c[c]cc(CN)c1 + hydrogen atom ([H])     4.881
C-H   C=CCOC(=O)c1cc[c]c(CN)c1 + hydrogen atom ([H])     4.885
C-H   C=CCOC(=O)c1cccc([CH]N)c1 + hydrogen atom ([H])    3.476
N-H   C=CCOC(=O)c1cccc(C[NH])c1 + hydrogen atom ([H])    4.334
C-H   C=CCOC(=O)c1[c]c(CN)ccc1 + hydrogen atom ([H])     4.921

CSC1CCC(Br)C(C(=O)O)C1:

bond  radicals formed                                   bond dissociation enthalpy (eV)
C-S   methyl radical ([CH3]) + O=C(O)C1CC([S])CCC1Br    3.195
C-S   C[S] + O=C(O)C1C[CH]CCC1Br                        3.139
C-Br  CSC1CC[CH]C(C(=O)O)C1 + bromine atom ([Br])       3.106
C-C   CSC1C[CH]C(Br)CC1 + O=[C]O                        3.806
C-O   CSC1CCC(Br)C([C]=O)C1 + hydroxyl radical ([OH])   4.748
C-H   [CH2]SC1CCC(Br)C(C(=O)O)C1 + hydrogen atom ([H])  4.068
C-H   CS[C]1CCC(Br)C(C(=O)O)C1 + hydrogen atom ([H])    4.012
C-H   CSC1[CH]CC(Br)C(C(=O)O)C1 + hydrogen atom ([H])   4.262
C-H   CSC1C[CH]C(Br)C(C(=O)O)C1 + hydrogen atom ([H])   4.184
C-H   CSC1CC[C](Br)C(C(=O)O)C1 + hydrogen atom ([H])    4.306
C-H   CSC1CCC(Br)[C](C(=O)O)C1 + hydrogen atom ([H])    3.886
O-H   CSC1CCC(Br)C(C([O])=O)C1 + hydrogen atom ([H])    4.758
C-H   CSC1[CH]C(C(=O)O)C(Br)CC1 + hydrogen atom ([H])   4.309

COC(=O)CNC1CS1:

bond  radicals formed                           bond dissociation enthalpy (eV)
C-O   methyl radical ([CH3]) + [O]C(=O)CNC1CS1  3.894
C-O   methoxy radical (C[O]) + O=[C]CNC1CS1     4.399
C-C   CO[C]=O + [CH2]NC1CS1                     3.794
C-N   COC(=O)C[NH] + [CH]1CS1                   3.846
C-H   [CH2]OC(=O)CNC1CS1 + hydrogen atom ([H])  4.328
C-H   COC(=O)[CH]NC1CS1 + hydrogen atom ([H])   3.577
C-H   COC(=O)CN[C]1CS1 + hydrogen atom ([H])    4.238

CCC=CO[Si](C)(C)C:

bond  radicals formed                                bond dissociation enthalpy (eV)
C-C   methyl radical ([CH3]) + [CH2]C=CO[Si](C)(C)C  3.175
C-C   ethyl radical ([CH2]C) + [CH]=CO[Si](C)(C)C    4.383
C-O   [CH]=CCC + C[Si](C)(C)[O]                      4.800
O-Si  CCC=C[O] + C[Si](C)C                           4.191
C-Si  CCC=CO[Si](C)C + methyl radical ([CH3])        4.092
C-H   [CH2]CC=CO[Si](C)(C)C + hydrogen atom ([H])    4.403
C-H   C[CH]C=CO[Si](C)(C)C + hydrogen atom ([H])     3.660
C-H   CC[C]=CO[Si](C)(C)C + hydrogen atom ([H])      4.756
C-H   CCC=[C]O[Si](C)(C)C + hydrogen atom ([H])      4.639
C-H   [CH2][Si](C)(C)OC=CCC + hydrogen atom ([H])    4.393

O=C(CO)NCCO:

bond  radicals formed                           bond dissociation enthalpy (eV)
C-C   O=[C]NCCO + [CH2]O                        3.751
C-O   [CH2]C(=O)NCCO + hydroxyl radical ([OH])  3.973
C-N   O=[C]CO + [NH]CCO                         4.287
C-N   [NH]C(=O)CO + [CH2]CO                     4.283
C-C   [CH2]NC(=O)CO + [CH2]O                    3.568
C-O   [CH2]CNC(=O)CO + hydroxyl radical ([OH])  4.175
C-H   O=C([CH]O)NCCO + hydrogen atom ([H])      3.696
N-H   O=C(CO)[N]CCO + hydrogen atom ([H])       4.690
C-H   O=C(CO)N[CH]CO + hydrogen atom ([H])      4.086
C-H   O=C(CO)NC[CH]O + hydrogen atom ([H])      4.027
O-H   [O]CCNC(=O)CO + hydrogen atom ([H])       4.590

NCCNC(=O)OCC(=O)O:

bond  radicals formed                               bond dissociation enthalpy (eV)
C-N   amino radical ([NH2]) + [CH2]CNC(=O)OCC(=O)O  3.825
C-C   [CH2]N + [CH2]NC(=O)OCC(=O)O                  3.420
C-N   [CH2]CN + [NH]C(=O)OCC(=O)O                   4.305
C-N   [NH]CCN + O=[C]OCC(=O)O                       4.539
C-O   NCCN[C]=O + [O]CC(=O)O                        4.366
C-O   NCCNC([O])=O + [CH2]C(=O)O                    3.594
C-C   [CH2]OC(=O)NCCN + O=[C]O                      3.907
C-O   NCCNC(=O)OC[C]=O + hydroxyl radical ([OH])    4.743
N-H   [NH]CCNC(=O)OCC(=O)O + hydrogen atom ([H])    4.365
C-H   N[CH]CNC(=O)OCC(=O)O + hydrogen atom ([H])    4.060
C-H   NC[CH]NC(=O)OCC(=O)O + hydrogen atom ([H])    4.137
N-H   NCC[N]C(=O)OCC(=O)O + hydrogen atom ([H])     4.700
C-H   NCCNC(=O)O[CH]C(=O)O + hydrogen atom ([H])    4.037
O-H   NCCNC(=O)OCC([O])=O + hydrogen atom ([H])     4.819